Calculated bond dissociation enthalpies (gas phase, 298.15 K, some bonds left out, ±2 kJ/mol):

CC1CCN(C=O)CC1:

bond	radicals formed	bond dissociation enthalpy (kJ/mol)
C-C	[CH3] + O=CN1CC[CH]CC1	375
C-N	CC1CC[N]CC1 + [CH]=O	398
C-H	[CH2]C1CCN(C=O)CC1 + [H]	428
C-H	C[C]1CCN(C=O)CC1 + [H]	408
C-H	CC1[CH]CN(C=O)CC1 + [H]	422
C-H	CC1C[CH]N(C=O)CC1 + [H]	398
C-H	CC1CCN([C]=O)CC1 + [H]	394

C=CC1CCC(=O)C(O)C1:

bond	radicals formed	bond dissociation enthalpy (kJ/mol)
C-C	[CH]=C + O=C1CC[CH]CC1O	417
C-O	C=CC1C[CH]C(=O)CC1 + [OH]	375
C-H	[CH]=CC1CCC(=O)C(O)C1 + [H]	465
C-H	C=[C]C1CCC(=O)C(O)C1 + [H]	453
C-H	C=C[C]1CCC(=O)C(O)C1 + [H]	351
C-H	C=CC1[CH]CC(=O)C(O)C1 + [H]	416
C-H	C=CC1C[CH]C(=O)C(O)C1 + [H]	387
C-H	C=CC1CCC(=O)[C](O)C1 + [H]	328
O-H	C=CC1CCC(=O)C([O])C1 + [H]	451
C-H	C=CC1[CH]C(O)C(=O)CC1 + [H]	419

CN(C)c1cccc2cc(Cl)[nH]c12:

bond	radicals formed	bond dissociation enthalpy (kJ/mol)
C-N	[CH3] + C[N]c1cccc2cc(Cl)[nH]c12	268
C-N	C[N]C + Clc1cc2ccc[c]c2[nH]1	396
C-Cl	CN(C)c1cccc2c[c][nH]c12 + [Cl]	420
C-H	[CH2]N(C)c1cccc2cc(Cl)[nH]c12 + [H]	380
C-H	CN(C)c1[c]ccc2cc(Cl)[nH]c12 + [H]	468
C-H	CN(C)c1c[c]cc2cc(Cl)[nH]c12 + [H]	467
C-H	CN(C)c1cc[c]c2cc(Cl)[nH]c12 + [H]	472
C-H	CN(C)c1cccc2[c]c(Cl)[nH]c12 + [H]	502
N-H	CN(C)c1cccc2c1[N]C(Cl)=C2 + [H]	354

CC(=O)c1cccc(NC(=O)CC(N)=O)c1:

bond	radicals formed	bond dissociation enthalpy (kJ/mol)
C-C	[CH3] + NC(=O)CC(=O)Nc1cccc([C]=O)c1	357
C-C	C[C]=O + NC(=O)CC(=O)Nc1c[c]ccc1	411
C-N	CC(=O)c1c[c]ccc1 + [NH]C(=O)CC(N)=O	475
C-N	CC(=O)c1cccc([NH])c1 + NC(=O)C[C]=O	366
C-C	CC(=O)c1cccc(N[C]=O)c1 + [CH2]C(N)=O	364
C-C	[CH2]C(=O)Nc1cccc(C(C)=O)c1 + N[C]=O	360
C-N	CC(=O)c1cccc(NC(=O)C[C]=O)c1 + [NH2]	428
C-H	[CH2]C(=O)c1cccc(NC(=O)CC(N)=O)c1 + [H]	404
C-H	CC(=O)c1[c]ccc(NC(=O)CC(N)=O)c1 + [H]	472
C-H	CC(=O)c1c[c]cc(NC(=O)CC(N)=O)c1 + [H]	472
C-H	CC(=O)c1cc[c]c(NC(=O)CC(N)=O)c1 + [H]	476
N-H	CC(=O)c1cccc([N]C(=O)CC(N)=O)c1 + [H]	416
C-H	CC(=O)c1cccc(NC(=O)[CH]C(N)=O)c1 + [H]	386
N-H	CC(=O)c1cccc(NC(=O)CC([NH])=O)c1 + [H]	480
C-H	CC(=O)c1[c]c(NC(=O)CC(N)=O)ccc1 + [H]	469

FCOc1cccc(Br)c1:

bond	radicals formed	bond dissociation enthalpy (kJ/mol)
C-F	[F] + [CH2]Oc1cccc(Br)c1	483
C-O	[CH2]F + [O]c1cccc(Br)c1	311
C-O	[O]CF + Brc1c[c]ccc1	411
C-Br	FCOc1c[c]ccc1 + [Br]	342
C-H	F[CH]Oc1cccc(Br)c1 + [H]	419
C-H	FCOc1[c]ccc(Br)c1 + [H]	477
C-H	FCOc1c[c]cc(Br)c1 + [H]	472
C-H	FCOc1cc[c]c(Br)c1 + [H]	481
C-H	FCOc1[c]c(Br)ccc1 + [H]	480

OCCCC1CC1:

bond	radicals formed	bond dissociation enthalpy (kJ/mol)
C-O	[OH] + [CH2]CCC1CC1	394
C-C	[CH2]O + [CH2]CC1CC1	361
C-C	[CH2]CO + [CH2]C1CC1	362
C-C	[CH2]CCO + [CH]1CC1	412
O-H	[O]CCCC1CC1 + [H]	438
C-H	O[CH]CCC1CC1 + [H]	396
C-H	OC[CH]CC1CC1 + [H]	415
C-H	OCC[CH]C1CC1 + [H]	407
C-H	OCCC[C]1CC1 + [H]	444
C-H	OCCCC1[CH]C1 + [H]	454

C=C(C)CC(=O)OOC:

bond	radicals formed	bond dissociation enthalpy (kJ/mol)
C-C	C=[C]CC(=O)OOC + [CH3]	421
C-C	C=[C]C + [CH2]C(=O)OOC	397
C-O	C=C(C)C[C]=O + CO[O]	323
O-O	C=C(C)CC([O])=O + C[O]	153
C-O	C=C(C)CC(=O)O[O] + [CH3]	311
C-H	[CH]=C(C)CC(=O)OOC + [H]	470
C-H	[CH2]C(=C)CC(=O)OOC + [H]	372
C-H	C=C(C)[CH]C(=O)OOC + [H]	353

COC(N)C(=O)NCCN:

bond	radicals formed	bond dissociation enthalpy (kJ/mol)
C-O	[CH3] + NCCNC(=O)C(N)[O]	340
C-O	C[O] + N[CH]C(=O)NCCN	305
C-N	CO[CH]C(=O)NCCN + [NH2]	337
C-C	CO[CH]N + NCCN[C]=O	346
C-N	COC(N)[C]=O + [NH]CCN	414
C-N	COC(N)C([NH])=O + [CH2]CN	419
C-C	[CH2]NC(=O)C(N)OC + [CH2]N	320
C-N	[CH2]CNC(=O)C(N)OC + [NH2]	364
C-H	[CH2]OC(N)C(=O)NCCN + [H]	405
C-H	CO[C](N)C(=O)NCCN + [H]	353
N-H	COC([NH])C(=O)NCCN + [H]	418
N-H	COC(N)C(=O)[N]CCN + [H]	457
C-H	COC(N)C(=O)N[CH]CN + [H]	389
C-H	COC(N)C(=O)NC[CH]N + [H]	380
N-H	COC(N)C(=O)NCC[NH] + [H]	416